Isomers (computed, gas phase, 298.15 K)

**C10H22OSi (±0.9 kJ/mol)**

isomer: relative enthalpy (kJ/mol)
- C[Si](C)(C)[C@@H]1CC[C@@H](CO)CC1: 0.0
- C[Si](C)(C)[C@@H]1CC[C@H](CO)CC1: 6.8

**C10H17NO2 (±1 kJ/mol)**

- CC(C)(C)CC(=O)/C=C\CC(N)=O: 0.0
- CC(C)(C)CC(=O)/C=C/CC(N)=O: 7.3

**C8H9BClF6NO4S (±1.3 kJ/mol)**

- OB(O)[C@H]1C[C@]2(OC(F)(F)F)SCO[C@@H](Cl)[C@H]2N1C(F)(F)F: 0.0
- OB(O)[C@H]1C[C@]2(OC(F)(F)F)SCO[C@H](Cl)[C@H]2N1C(F)(F)F: 15.7
- OB(O)[C@H]1C[C@]2(OC(F)(F)F)SCO[C@@H](Cl)[C@@H]2N1C(F)(F)F: 22.5
- OB(O)[C@H]1C[C@]2(OC(F)(F)F)SCO[C@H](Cl)[C@@H]2N1C(F)(F)F: 30.7

**C7H9BN2O3 (±1 kJ/mol)**

- O/N=C(\Cc1ccncc1)B(O)O: 0.0
- O/N=C(/Cc1ccncc1)B(O)O: 4.1

**C6H12FP (±0.8 kJ/mol)**

- CP(C)[C@H]1C[C@@H]1CF: 0.0
- CP(C)[C@H]1C[C@H]1CF: 2.3

**C10H17NOS (±2 kJ/mol)**

- NC(=O)[C@H]1CSC[C@H]2CCCC[C@@H]21: 0.0
- C=C[C@]1(CN)OCS[C@H]2CCC[C@H]21: 204.3

**C7H10O (±1.5 kJ/mol)**

- COCC1C=CC=C1: 0.0
- OCC[C@H]1[C@H]2C=C[C@H]21: 152.9

**C5H8ClNO (±0.8 kJ/mol)**

- CC[C@H]1NC(=O)[C@@H]1Cl: 0.0
- CC[C@H]1NC(=O)[C@H]1Cl: 1.5